Isomers, computed (isolated molecules, 298.15 K):

C6H9N5S (±2 kJ/mol)

isomer: ΔH relative to the lowest isomer listed (kJ/mol)
CSc1cnn([C@@H](C#N)CN)n1: 0
c1nsc(/N=N/[C@@H]2CCNC2)n1: 25

C17H29NO (±3 kJ/mol)

O=C(N[C@@H]1CCC[C@@H]2CCCC[C@@H]21)C1CCCCC1: 0
C1C[C@@H](CC2CCNCC2)[C@@H]2O[C@@H]3CCC[C@@H]3[C@H]2C1: 136
O[C@@H]([C@@H]1CC[C@@H]2C[C@@H]21)[C@@H]1CCC[C@H]2CCCC[C@@H]2N1: 186
C1CC[C@@H]2C[C@]2(CC[C@@H]2CC[C@@H]3CCC[C@@H]3O2)NC1: 228
C1CC[C@@H]2CCC[C@@]2(OC[C@H]2CC[C@H]3N[C@H]3C2)CC1: 233

C16H18FN3OS (±1.3 kJ/mol)

CSc1cncc2ccc(C(=O)NC[C@@H]3NC[C@]3(C)F)cc12: 0
CSc1cncc2ccc(C(=O)NC[C@@H]3NC[C@@]3(C)F)cc12: 10

C7H10N2O (±1.9 kJ/mol)

CCc1cc(C(C)=O)n[nH]1: 0
Nc1cc(C2CCC2)no1: 165
C=CCc1cc(CN)on1: 172

C6H9ClO (±1.5 kJ/mol)

CO[C@@H]1C=C(CCl)C1: 0
COC[C@@H]1C=C(Cl)C1: 0
OCCC1=C[C@@H]1CCl: 46
OCC[C@@H]1C=C1CCl: 60

C6H8ClNO (±1.7 kJ/mol)

N[C@@H](Cl)Cc1ccco1: 0
CN(C)c1cocc1Cl: 95
C#CCN(C)C(=O)CCl: 136

C10H7BrO (±2 kJ/mol)

Oc1ccc2cccc(Br)c2c1: 0
Oc1cccc2ccc(Br)cc12: 2
Brc1ccc(-c2ccco2)cc1: 81
C=Cc1ccc2cc(Br)oc2c1: 122
C#Cc1cccc(C(=O)CBr)c1: 199
C#CCC(=O)c1cccc(Br)c1: 210

C14H14O2 (±1.1 kJ/mol)

O=C(O)C[C@H]1C=C[C@H](c2ccccc2)C=C1: 0
O=C(O)C[C@H]1C=C[C@@H](c2ccccc2)C=C1: 0